## Calculated conformers (isolated molecules, atoms numbered as in the SMILES, hydrogens last, ±0.4 kJ/mol)

### O=C(N[C@H]1CCCCN1)[C@@]12CCNCC[C@@H]1CCSC2

conformer,shape,energy above the lowest (kJ/mol)
1,O1-C2-N3-C4 -3°; C2-N3-C4-C5 173°; O1-C2-C10-C11 -117°,0.0
2,O1-C2-N3-C4 -8°; C2-N3-C4-C5 75°; O1-C2-C10-C11 -61°; N3 on C4 equatorial; C2 on C10 axial; C11 on C10 equatorial; C15 on C16 axial,0.3
3,O1-C2-N3-C4 -8°; C2-N3-C4-C5 75°; O1-C2-C10-C11 -64°; N3 on C4 equatorial; C2 on C10 axial; C11 on C10 equatorial; C15 on C16 axial,3.2
4,O1-C2-N3-C4 -15°; C2-N3-C4-C5 152°; O1-C2-C10-C11 -60°; N3 on C4 equatorial; C2 on C10 axial; C11 on C10 equatorial; C15 on C16 axial,5.3
5,O1-C2-N3-C4 7°; C2-N3-C4-C5 80°; O1-C2-C10-C11 -123°,15.1

### COC/C(=N/Cc1ccc(OC)cc1)OC

conformer,shape,energy above the lowest (kJ/mol)
1,C1-O2-C3-C4 -65°; O2-C3-C4-N5 115°; C4-N5-C6-C7 86°; N5-C6-C7-C8 71°; C9-C10-O11-C12 179°,0.0
2,C1-O2-C3-C4 -66°; O2-C3-C4-N5 121°; C4-N5-C6-C7 -79°; N5-C6-C7-C8 -69°; C9-C10-O11-C12 0°,2.8
3,C1-O2-C3-C4 -67°; O2-C3-C4-N5 118°; C4-N5-C6-C7 -86°; N5-C6-C7-C8 -74°; C9-C10-O11-C12 -180°,2.9
4,C1-O2-C3-C4 -65°; O2-C3-C4-N5 115°; C4-N5-C6-C7 178°; N5-C6-C7-C8 31°; C9-C10-O11-C12 1°,3.2

### COC/C(=N\Cc1ccc(OC)cc1)OC

conformer,shape,energy above the lowest (kJ/mol)
1,C1-O2-C3-C4 -64°; O2-C3-C4-N5 -53°; C4-N5-C6-C7 104°; N5-C6-C7-C8 52°; C9-C10-O11-C12 -180°,0.0
2,C1-O2-C3-C4 64°; O2-C3-C4-N5 48°; C4-N5-C6-C7 70°; N5-C6-C7-C8 -119°; C9-C10-O11-C12 0°,4.6
3,C1-O2-C3-C4 -63°; O2-C3-C4-N5 -50°; C4-N5-C6-C7 -154°; N5-C6-C7-C8 174°; C9-C10-O11-C12 1°,6.3
4,C1-O2-C3-C4 176°; O2-C3-C4-N5 -50°; C4-N5-C6-C7 -60°; N5-C6-C7-C8 -49°; C9-C10-O11-C12 -180°,6.3

### Fc1cccc(C[C@H](S)OC(F)(F)F)n1

conformer,shape,energy above the lowest (kJ/mol)
1,C5-C6-C7-C8 -111°; C6-C7-C8-S9 -174°; C7-C8-S9-H22 170°; C7-C8-O10-C11 -139°; C8-O10-C11-F12 -176°,0.0
2,C5-C6-C7-C8 -109°; C6-C7-C8-S9 -171°; C7-C8-S9-H22 -47°; C7-C8-O10-C11 -135°; C8-O10-C11-F12 -56°,1.4
3,C5-C6-C7-C8 125°; C6-C7-C8-S9 -67°; C7-C8-S9-H22 166°; C7-C8-O10-C11 -142°; C8-O10-C11-F12 -56°,2.3
4,C5-C6-C7-C8 97°; C6-C7-C8-S9 72°; C7-C8-S9-H22 -31°; C7-C8-O10-C11 -140°; C8-O10-C11-F12 65°,4.6
5,C5-C6-C7-C8 93°; C6-C7-C8-S9 70°; C7-C8-S9-H22 -30°; C7-C8-O10-C11 -139°; C8-O10-C11-F12 -177°,4.7

### O=C(Nc1ncncn1)c1cccnc1

conformer,shape,energy above the lowest (kJ/mol)
1,O1-C2-N3-C4 147°; C2-N3-C4-N5 -175°; O1-C2-C10-C11 -33°,0.0
2,O1-C2-N3-C4 5°; C2-N3-C4-N5 15°; O1-C2-C10-C11 19°,2.0
3,O1-C2-N3-C4 147°; C2-N3-C4-N5 -174°; O1-C2-C10-C11 140°,2.3
4,O1-C2-N3-C4 6°; C2-N3-C4-N5 15°; O1-C2-C10-C11 -156°,5.1

### C=C(C)COCCF

conformer,shape,energy above the lowest (kJ/mol)
1,C1-C2-C4-O5 -129°; C2-C4-O5-C6 68°; C4-O5-C6-C7 -169°; O5-C6-C7-F8 72°,0.0
2,C1-C2-C4-O5 -125°; C2-C4-O5-C6 68°; C4-O5-C6-C7 176°; O5-C6-C7-F8 -70°,1.4
3,C1-C2-C4-O5 -127°; C2-C4-O5-C6 -177°; C4-O5-C6-C7 175°; O5-C6-C7-F8 -72°,3.2
4,C1-C2-C4-O5 0°; C2-C4-O5-C6 177°; C4-O5-C6-C7 176°; O5-C6-C7-F8 -72°,4.2
5,C1-C2-C4-O5 -10°; C2-C4-O5-C6 -82°; C4-O5-C6-C7 178°; O5-C6-C7-F8 69°,5.2